## Bond lengths and angles (calculated, isolated molecules, atoms numbered as in the SMILES, hydrogens last)

### CC(C)CCCC(F)F

bond: length (Å)
- C1-C2: 1.524
- C2-C3: 1.524
- C2-C4: 1.527
- C4-C5: 1.523
- C5-C6: 1.522
- C6-C7: 1.501
- C7-F8: 1.361
- C7-F9: 1.363

angle: value (degrees)
- C1-C2-C3: 110.3
- C1-C2-C4: 112.0
- C3-C2-C4: 110.0
- C2-C4-C5: 114.6
- C4-C5-C6: 111.7
- C5-C6-C7: 112.4
- C6-C7-F8: 110.3
- C6-C7-F9: 110.4
- F8-C7-F9: 106.7

### C=C/C(CO)=N/C

bond: length (Å)
- C1=C2: 1.338
- C2-C3: 1.471
- C3-C4: 1.513
- C4-O5: 1.422
- C3=N6: 1.280
- N6-C7: 1.454

angle: value (degrees)
- C1-C2-C3: 125.3
- C2-C3-C4: 117.8
- C2-C3-N6: 116.2
- C4-C3-N6: 126.0
- C3-C4-O5: 111.4
- C3-N6-C7: 119.7